Calculated bond lengths and angles of C/C(=C\c1ccncc1)C(F)F (isolated molecules, atoms numbered as in the SMILES, hydrogens last)

bond,length (Å)
C1-C2,1.499
C2=C3,1.338
C3-C4,1.470
C4:C5,1.396
C5:C6,1.387
C6:N7,1.336
N7:C8,1.335
C8:C9,1.390
C2-C10,1.500
C10-F11,1.353
C10-F12,1.365
C9:C4,1.395
C1-H13,1.091
C1-H14,1.090
C1-H15,1.086
C3-H16,1.083
C5-H17,1.082
C6-H18,1.082
C8-H19,1.083
C9-H20,1.080
C10-H21,1.091

angle,value (degrees)
C1-C2-C3,126.9
C1-C2-C10,113.5
C3-C2-C10,119.5
C2-C3-C4,126.6
C3-C4-C5,119.5
C3-C4-C9,123.6
C5-C4-C9,116.9
C4-C5-C6,119.5
C5-C6-N7,123.8
C6-N7-C8,116.5
N7-C8-C9,124.1
C8-C9-C4,119.2
C2-C10-F11,112.7
C2-C10-F12,109.3